Conformers of C=C(C)COC(C)=O (calculated, gas phase, atoms numbered as in the SMILES, hydrogens last, from a machine-learned potential, ±0.1 kcal/mol)

conformer: shape | relative energy (kcal/mol)
1: C1-C2-C4-O5 -122°; C2-C4-O5-C6 -177°; C4-O5-C6-C7 -179° | 0.00
2: C1-C2-C4-O5 -1°; C2-C4-O5-C6 -180°; C4-O5-C6-C7 180° | 0.19
3: C1-C2-C4-O5 -118°; C2-C4-O5-C6 88°; C4-O5-C6-C7 -177° | 0.33
4: C1-C2-C4-O5 -3°; C2-C4-O5-C6 -82°; C4-O5-C6-C7 -9° | 6.41
5: C1-C2-C4-O5 132°; C2-C4-O5-C6 -82°; C4-O5-C6-C7 -10° | 6.62